## Dissociation curves, calculated (gas phase, molecules kept rigid in the shapes that they have in contact, zero with the same shapes far apart, ±0.4 kJ/mol)

### C=C/C=C/CN and c1cnc[nH]1, N···H

distance (Å): energy (kJ/mol)
- 1.57: -15
- 1.77: -32
- 1.97: -36
- 2.17: -34
- 2.37: -30
- 2.67: -23
- 2.97: -18
- 3.47: -11
- 3.97: -7
- 4.97: -3
- 5.97: -2
- 7.97: -1

### trimethylamine (CN(C)C) and ethylene oxide (C1CO1), N···C

- 2.99: -7
- 3.19: -16
- 3.39: -18
- 3.59: -17
- 3.79: -14
- 4.09: -11
- 4.39: -8
- 4.89: -5
- 5.39: -3
- 6.39: -1
- 7.39: -1
- 9.39: 0

### methylamine (CN) and N-methylacetamide (CNC(C)=O), N···H

- 1.65: -14
- 1.85: -28
- 2.05: -31
- 2.25: -29
- 2.45: -26
- 2.75: -20
- 3.05: -15
- 3.55: -10
- 4.05: -7
- 5.05: -3
- 6.05: -2
- 8.05: -1

### CCSC(C)=O and tetrahydrofuran (C1CCOC1), C···O

- 2.93: -10
- 3.13: -21
- 3.33: -23
- 3.53: -22
- 3.73: -19
- 4.03: -14
- 4.33: -11
- 4.83: -6
- 5.33: -4
- 6.33: -2
- 7.33: -1
- 9.33: 0

### hydrosulfide ([SH-]) and uracil (O=c1cc[nH]c(=O)[nH]1), S···H

- 1.72: -107
- 1.92: -134
- 2.12: -141
- 2.32: -137
- 2.52: -128
- 2.82: -112
- 3.12: -96
- 3.62: -75
- 4.12: -59
- 5.12: -38
- 6.12: -25
- 8.12: -15

### CBC1CC1 and phenol (Oc1ccccc1), B···C

- 2.56: -12
- 2.76: -24
- 2.96: -27
- 3.16: -25
- 3.36: -22
- 3.66: -16
- 3.96: -12
- 4.46: -7
- 4.96: -4
- 5.96: -1
- 6.96: -1
- 8.96: 0